Isomers, computed (isolated molecules, 298.15 K, ±1.2 kJ/mol)

C10H16BCl2FO6S:

{"isomer": "CO[C@H]1[C@H]([C@H](Cl)[C@H](OC(=O)OCCB(O)O)SC)[C@]1(F)Cl", "enthalpy_above_the_lowest_of_these_kj_per_mol": 0.0}
{"isomer": "CO[C@H]1[C@H]([C@H](Cl)[C@@H](OC(=O)OCCB(O)O)SC)[C@@]1(F)Cl", "enthalpy_above_the_lowest_of_these_kj_per_mol": 3.3}
{"isomer": "CO[C@H]1[C@H]([C@@H](Cl)[C@H](OC(=O)OCCB(O)O)SC)[C@@]1(F)Cl", "enthalpy_above_the_lowest_of_these_kj_per_mol": 9.0}
{"isomer": "CO[C@H]1[C@H]([C@@H](Cl)[C@@H](OC(=O)OCCB(O)O)SC)[C@]1(F)Cl", "enthalpy_above_the_lowest_of_these_kj_per_mol": 14.3}

C5H9BrN2O:

{"isomer": "N[C@H]1CCN[C@]1(Br)C=O", "enthalpy_above_the_lowest_of_these_kj_per_mol": 0.0}
{"isomer": "N[C@H]1CCN[C@@]1(Br)C=O", "enthalpy_above_the_lowest_of_these_kj_per_mol": 0.9}

C12H20N2O5:

{"isomer": "COC(=O)OCN1CC[C@H]2CCN[C@]23COCO[C@H]13", "enthalpy_above_the_lowest_of_these_kj_per_mol": 0.0}
{"isomer": "COC(=O)OCN1CC[C@H]2CCN[C@]23COCO[C@@H]13", "enthalpy_above_the_lowest_of_these_kj_per_mol": 8.4}
{"isomer": "COC(=O)OCN1CC[C@H]2CCN[C@@]23COCO[C@@H]13", "enthalpy_above_the_lowest_of_these_kj_per_mol": 14.1}
{"isomer": "COC(=O)OCN1CC[C@H]2CCN[C@@]23COCO[C@H]13", "enthalpy_above_the_lowest_of_these_kj_per_mol": 104.9}